# Enthalpies of homolysis of COC(=O)CC(=O)Nc1cccc([N+](=O)[O-])c1, computed (isolated molecules, 298.15 K, machine-learned potential, ±0.03 eV)

bond	radicals formed	enthalpy of homolysis (eV)
C-N	COC(=O)CC(=O)Nc1c[c]ccc1 + O=[N+][O-]	3.191
C-C	[CH2]C(=O)OC + O=[C]Nc1cccc([N+](=O)[O-])c1	3.720
C-N	COC(=O)C[C]=O + [NH]c1cccc([N+](=O)[O-])c1	3.852
C-C	CO[C]=O + [CH2]C(=O)Nc1cccc([N+](=O)[O-])c1	3.946
C-O	methyl radical, [CH3] + [O]C(=O)CC(=O)Nc1cccc([N+](=O)[O-])c1	3.963
C-H	COC(=O)[CH]C(=O)Nc1cccc([N+](=O)[O-])c1 + hydrogen atom, [H]	4.009
C-H	[CH2]OC(=O)CC(=O)Nc1cccc([N+](=O)[O-])c1 + hydrogen atom, [H]	4.350
N-H	COC(=O)CC(=O)[N]c1cccc([N+](=O)[O-])c1 + hydrogen atom, [H]	4.437
C-O	methoxy radical, C[O] + O=[C]CC(=O)Nc1cccc([N+](=O)[O-])c1	4.455
C-H	COC(=O)CC(=O)Nc1c[c]cc([N+](=O)[O-])c1 + hydrogen atom, [H]	4.914
C-H	COC(=O)CC(=O)Nc1[c]ccc([N+](=O)[O-])c1 + hydrogen atom, [H]	4.931
C-N	COC(=O)CC([NH])=O + O=[N+]([O-])c1c[c]ccc1	4.943
C-H	COC(=O)CC(=O)Nc1cc[c]c([N+](=O)[O-])c1 + hydrogen atom, [H]	5.037
C-H	COC(=O)CC(=O)Nc1[c]c([N+](=O)[O-])ccc1 + hydrogen atom, [H]	5.048